# Bond strengths, computed (isolated molecules, 298.15 K, machine-learned potential, ±2 kJ/mol)

## CN(C)c1ccc(CF)cc1

bond: radicals formed | bond dissociation enthalpy (kJ/mol)
C-H: CN(C)c1c[c]c(CF)cc1 + [H] (hydrogen atom) | 468.9
C-H: CN(C)c1[c]cc(CF)cc1 + [H] (hydrogen atom) | 461.7
C-C: CN(C)c1cc[c]cc1 + [CH2]F | 436.0
C-F: [CH2]c1ccc(N(C)C)cc1 + [F] (fluorine atom) | 409.7
C-N: C[N]C + FCc1cc[c]cc1 | 394.1
C-H: [CH2]N(C)c1ccc(CF)cc1 + [H] (hydrogen atom) | 373.4
C-H: CN(C)c1ccc([CH]F)cc1 + [H] (hydrogen atom) | 361.2
C-N: [CH3] (methyl radical) + C[N]c1ccc(CF)cc1 | 289.8

## C=CC(SC#N)c1ccc(C)cc1

C-H: C=CC(SC#N)c1[c]cc(C)cc1 + [H] (hydrogen atom) | 473.0
C-H: C=CC(SC#N)c1c[c]c(C)cc1 + [H] (hydrogen atom) | 472.3
C-H: [CH]=CC(SC#N)c1ccc(C)cc1 + [H] (hydrogen atom) | 468.9
C-H: C=[C]C(SC#N)c1ccc(C)cc1 + [H] (hydrogen atom) | 451.5
C-C: C=CC(SC#N)c1cc[c]cc1 + [CH3] (methyl radical) | 434.9
C-S: C=CC([S])c1ccc(C)cc1 + [C]#N | 429.4
C-H: [CH2]c1ccc(C(C=C)SC#N)cc1 + [H] (hydrogen atom) | 378.1
C-C: C=C[CH]SC#N + Cc1cc[c]cc1 | 367.8
C-C: [CH]=C (vinyl radical) + Cc1ccc([CH]SC#N)cc1 | 365.4
C-H: C=C[C](SC#N)c1ccc(C)cc1 + [H] (hydrogen atom) | 331.0
C-S: C=C[CH]c1ccc(C)cc1 + N#C[S] | 207.6

## C#Cc1ncccc1S(C)(=O)=O

C-H: [C]#Cc1ncccc1S(C)(=O)=O + [H] (hydrogen atom) | 558.7
C-C: [C]#C + CS(=O)(=O)c1[c]nccc1 | 552.6
C-H: C#Cc1ncc[c]c1S(C)(=O)=O + [H] (hydrogen atom) | 480.8
C-H: C#Cc1nc[c]cc1S(C)(=O)=O + [H] (hydrogen atom) | 477.5
C-H: C#Cc1n[c]ccc1S(C)(=O)=O + [H] (hydrogen atom) | 451.3
C-H: C#Cc1ncccc1S([CH2])(=O)=O + [H] (hydrogen atom) | 437.1
C-S: C#Cc1[c]cccn1 + C[S](=O)=O | 337.0
C-S: C#Cc1ncccc1[S](=O)=O + [CH3] (methyl radical) | 305.8

## CC(Br)CN

N-H: CC(Br)C[NH] + [H] (hydrogen atom) | 420.7
C-H: [CH2]C(Br)CN + [H] (hydrogen atom) | 417.5
C-H: C[C](Br)CN + [H] (hydrogen atom) | 410.0
C-C: [CH3] (methyl radical) + NC[CH]Br | 377.8
C-H: CC(Br)[CH]N + [H] (hydrogen atom) | 365.0
C-N: [CH2]C(C)Br + [NH2] (amino radical) | 354.2
C-C: C[CH]Br + [CH2]N | 347.1
C-Br: C[CH]CN + [Br] (bromine atom) | 304.7

## C=CCC(O)(OC)c1cccs1

C-H: C=CCC(O)(OC)c1cc[c]s1 + [H] (hydrogen atom) | 491.8
C-H: C=CCC(O)(OC)c1[c]ccs1 + [H] (hydrogen atom) | 487.6
C-H: C=CCC(O)(OC)c1c[c]cs1 + [H] (hydrogen atom) | 482.4
C-H: [CH]=CCC(O)(OC)c1cccs1 + [H] (hydrogen atom) | 465.3
C-H: C=[C]CC(O)(OC)c1cccs1 + [H] (hydrogen atom) | 455.9
O-H: C=CCC([O])(OC)c1cccs1 + [H] (hydrogen atom) | 454.6
C-C: C=CC[C](O)OC + [c]1cccs1 | 448.4
C-C: [CH]=C (vinyl radical) + [CH2]C(O)(OC)c1cccs1 | 433.4
C-H: [CH2]OC(O)(CC=C)c1cccs1 + [H] (hydrogen atom) | 409.4
C-O: C=CC[C](OC)c1cccs1 + [OH] (hydroxyl radical) | 374.6
C-H: C=C[CH]C(O)(OC)c1cccs1 + [H] (hydrogen atom) | 370.8
C-O: C=CCC([O])(O)c1cccs1 + [CH3] (methyl radical) | 358.9
C-O: C=CC[C](O)c1cccs1 + C[O] (methoxy radical) | 323.5
C-C: [CH2]C=C (allyl radical) + CO[C](O)c1cccs1 | 275.6

## C=COCCC#N

C-C: [CH2]COC=C + [C]#N | 505.1
C-H: [CH]=COCCC#N + [H] (hydrogen atom) | 472.8
C-H: C=[C]OCCC#N + [H] (hydrogen atom) | 461.6
C-O: [CH]=C (vinyl radical) + N#CCC[O] | 423.9
C-H: C=CO[CH]CC#N + [H] (hydrogen atom) | 409.7
C-H: C=COC[CH]C#N + [H] (hydrogen atom) | 394.9
C-C: [CH2]OC=C + [CH2]C#N | 341.2
C-O: C=C[O] + [CH2]CC#N | 277.6

## O=C(c1nc[nH]c1Cl)C12CCNCC1OCC2

C-H: O=C(c1n[c][nH]c1Cl)C12CCNCC1OCC2 + [H] (hydrogen atom) | 488.4
C-C: O=[C]C12CCNCC1OCC2 + Clc1[c]nc[nH]1 | 437.1
C-Cl: O=C(c1[c][nH]cn1)C12CCNCC1OCC2 + [Cl] (chlorine atom) | 421.9
C-H: O=C(c1nc[nH]c1Cl)C12[CH]COC1CNCC2 + [H] (hydrogen atom) | 412.8
C-H: O=C(c1nc[nH]c1Cl)C12[CH]CNCC1OCC2 + [H] (hydrogen atom) | 409.3
N-H: O=C(c1nc[nH]c1Cl)C12CC[N]CC1OCC2 + [H] (hydrogen atom) | 403.2
C-H: O=C(c1nc[nH]c1Cl)C12CCNC[C]1OCC2 + [H] (hydrogen atom) | 398.9
N-H: O=C(C1=C(Cl)[N]C=N1)C12CCNCC1OCC2 + [H] (hydrogen atom) | 393.3
C-H: O=C(c1nc[nH]c1Cl)C12CCN[CH]C1OCC2 + [H] (hydrogen atom) | 392.7
C-H: O=C(c1nc[nH]c1Cl)C12C[CH]NCC1OCC2 + [H] (hydrogen atom) | 390.4
C-H: O=C(c1nc[nH]c1Cl)C12C[CH]OC1CNCC2 + [H] (hydrogen atom) | 389.9
C-C: O=[C]c1nc[nH]c1Cl + C1C[C]2CCOC2CN1 | 351.5

## CCCC(C)F

C-F: C[CH]CCC + [F] (fluorine atom) | 482.7
C-H: [CH2]C(F)CCC + [H] (hydrogen atom) | 431.3
C-H: [CH2]CCC(C)F + [H] (hydrogen atom) | 424.5
C-H: CC[CH]C(C)F + [H] (hydrogen atom) | 418.5
C-H: C[CH]CC(C)F + [H] (hydrogen atom) | 413.9
C-H: CCC[C](C)F + [H] (hydrogen atom) | 411.2
C-C: CCC[CH]F + [CH3] (methyl radical) | 386.6
C-C: [CH2]CC + C[CH]F | 381.5
C-C: [CH2]C (ethyl radical) + [CH2]C(C)F | 376.8
C-C: [CH3] (methyl radical) + [CH2]CC(C)F | 374.8